Electron affinities of radicals, computed (gas phase, 298.15 K, ±0.6 kcal/mol)

| radical | anion | electron affinity (kcal/mol) |
| --- | --- | --- |
| CCC1CCC(C(C)C)C[C]1C(=O)O | CCC1CCC(C(C)C)C[C-]1C(=O)O | 37.2 |
| C=CCC(=N[O])c1ccc(OC)cc1 | C=CCC(=N[O-])c1ccc(OC)cc1 | 44.9 |
| CCc1cccc(C(=O)NCC[O])c1 | CCc1cccc(C(=O)NCC[O-])c1 | 60.8 |
| Fc1cccc(OC[S])c1 | Fc1cccc(OC[S-])c1 | 61.2 |
| CCc1cccc(C(=O)[N]CCO)c1 | CCc1cccc(C(=O)[N-]CCO)c1 | 74.7 |
| CCC1CCC(C(C)C)CC1C([O])=O | CCC1CCC(C(C)C)CC1C(=O)[O-] | 79.3 |